Bond dissociation enthalpy by substituent, calculated (gas phase, 298.15 K, machine-learned potential, ±0.6 kcal/mol)

substituent: molecule, product, bond dissociation enthalpy (kcal/mol)
- methylsulfonyl: CCCOC(=O)C(N)S(C)(=O)=O, CCC[O] + CS(=O)(=O)C(N)[C]=O, 103.0
- aminomethyl: CCCOC(=O)C(N)CN, CCC[O] + NCC(N)[C]=O, 99.0
- ethyl: CCCOC(=O)C(N)CC, CCC[O] + CCC(N)[C]=O, 99.4
- carbamoyl: CCCOC(=O)C(N)C(N)=O, CCC[O] + NC(=O)C(N)[C]=O, 101.7
- dimethylamino: CCCOC(=O)C(N)N(C)C, CCC[O] + CN(C)C(N)[C]=O, 99.8
- benzyl: CCCOC(=O)C(N)Cc1ccccc1, CCC[O] + NC([C]=O)Cc1ccccc1, 100.3
- vinyl: C=CC(N)C(=O)OCCC, C=CC(N)[C]=O + CCC[O], 99.6
- methylthio: CCCOC(=O)C(N)SC, CCC[O] + CSC(N)[C]=O, 101.4
- methoxycarbonyl: CCCOC(=O)C(N)C(=O)OC, CCC[O] + COC(=O)C(N)[C]=O, 100.0
- fluoro: CCCOC(=O)C(N)F, CCC[O] + NC(F)[C]=O, 100.9
- nitro: CCCOC(=O)C(N)[N+](=O)[O-], CCC[O] + NC([C]=O)[N+](=O)[O-], 103.1
- ethynyl: C#CC(N)C(=O)OCCC, C#CC(N)[C]=O + CCC[O], 100.4
- formyl: CCCOC(=O)C(N)C=O, CCC[O] + NC([C]=O)C=O, 100.9
- hydroxy: CCCOC(=O)C(N)O, CCC[O] + NC(O)[C]=O, 102.0
- bromo: CCCOC(=O)C(N)Br, CCC[O] + NC(Br)[C]=O, 102.5
- phenyl: CCCOC(=O)C(N)c1ccccc1, CCC[O] + NC([C]=O)c1ccccc1, 101.2
- methyl: CCCOC(=O)C(C)N, CCC[O] + CC(N)[C]=O, 99.4
- amino: CCCOC(=O)C(N)N, CCC[O] + NC(N)[C]=O, 99.2
- acetamido: CCCOC(=O)C(N)NC(C)=O, CCC[O] + CC(=O)NC(N)[C]=O, 101.8
- isopropyl: CCCOC(=O)C(N)C(C)C, CCC[O] + CC(C)C(N)[C]=O, 99.7

- acetoxy: C#CC(NC(=O)c1ccccc1)OC(C)=O, C#CC(NC(=O)c1c[c]ccc1)OC(C)=O + [H], 112.9
- hydroxy: C#CC(O)NC(=O)c1ccccc1, C#CC(O)NC(=O)c1c[c]ccc1 + [H], 113.0
- aminomethyl: C#CC(CN)NC(=O)c1ccccc1, C#CC(CN)NC(=O)c1c[c]ccc1 + [H], 112.7
- amino: C#CC(N)NC(=O)c1ccccc1, C#CC(N)NC(=O)c1c[c]ccc1 + [H], 112.9
- fluoro: C#CC(F)NC(=O)c1ccccc1, C#CC(F)NC(=O)c1c[c]ccc1 + [H], 113.0
- methylthio: C#CC(NC(=O)c1ccccc1)SC, C#CC(NC(=O)c1c[c]ccc1)SC + [H], 112.9
- methyl: C#CC(C)NC(=O)c1ccccc1, C#CC(C)NC(=O)c1c[c]ccc1 + [H], 112.8
- carboxy: C#CC(NC(=O)c1ccccc1)C(=O)O, C#CC(NC(=O)c1c[c]ccc1)C(=O)O + [H], 113.0
- isopropyl: C#CC(NC(=O)c1ccccc1)C(C)C, C#CC(NC(=O)c1c[c]ccc1)C(C)C + [H], 112.8
- hydroxymethyl: C#CC(CO)NC(=O)c1ccccc1, C#CC(CO)NC(=O)c1c[c]ccc1 + [H], 113.1
- formyl: C#CC(C=O)NC(=O)c1ccccc1, C#CC(C=O)NC(=O)c1c[c]ccc1 + [H], 112.9
- mercapto: C#CC(S)NC(=O)c1ccccc1, C#CC(S)NC(=O)c1c[c]ccc1 + [H], 112.9
- dimethylamino: C#CC(NC(=O)c1ccccc1)N(C)C, C#CC(NC(=O)c1c[c]ccc1)N(C)C + [H], 112.9
- methylsulfonyl: C#CC(NC(=O)c1ccccc1)S(C)(=O)=O, C#CC(NC(=O)c1c[c]ccc1)S(C)(=O)=O + [H], 113.1
- trifluoromethyl: C#CC(NC(=O)c1ccccc1)C(F)(F)F, C#CC(NC(=O)c1c[c]ccc1)C(F)(F)F + [H], 113.0
- cyclopropyl: C#CC(NC(=O)c1ccccc1)C1CC1, C#CC(NC(=O)c1c[c]ccc1)C1CC1 + [H], 112.8
- H: C#CCNC(=O)c1ccccc1, C#CCNC(=O)c1c[c]ccc1 + [H], 112.8
- carbamoyl: C#CC(NC(=O)c1ccccc1)C(N)=O, C#CC(NC(=O)c1c[c]ccc1)C(N)=O + [H], 113.4
- cyano: C#CC(C#N)NC(=O)c1ccccc1, C#CC(C#N)NC(=O)c1c[c]ccc1 + [H], 113.1
- methoxy: C#CC(NC(=O)c1ccccc1)OC, C#CC(NC(=O)c1c[c]ccc1)OC + [H], 112.9